Reaction enthalpies from bond strengths (calculated, gas phase, 298.15 K, bond dissociation enthalpies in kJ/mol, machine-learned potential, ±2 kJ/mol)

C[Si](C)(C)C(NS)C(=O)O + C → CC(=O)O + C[Si](C)(C)CNS; broken C-C in C[Si](C)(C)C(NS)C(=O)O 352.7, C-H in C 438.0; formed C-C in CC(=O)O 392.3, C-H in C[Si](C)(C)CNS 369.6; ΔH 790.7 - 761.9 = 28.8 kJ/mol